Enthalpies of isomers of C5H14NOPSi (computed, isolated molecules, 298.15 K, ±1.7 kJ/mol)

isomer: relative enthalpy (kJ/mol)
- CP(C)CC(=O)NC[SiH3]: 0
- CP(C)CN(C=O)C[SiH3]: 47
- CP(C)COC(=N)C[SiH3]: 62